# Conformers, computed (gas phase, atoms numbered as in the SMILES, hydrogens last, from a machine-learned potential, ±0.4 kJ/mol)

## C[C@@H]1CCC[C@@H]2CCCC[C@H]21

| conformer | shape | energy above the lowest (kJ/mol) |
| --- | --- | --- |
| 1 | C1 on C2 equatorial; C7 on C6 equatorial; C10 on C11 equatorial; C5 on C6 equatorial; C2 on C11 equatorial | 0.00 |
| 2 | differs in other angles | 24.38 |

## C[C@@H]1CCC[C@H]2CCCC[C@@H]21

| conformer | shape | energy above the lowest (kJ/mol) |
| --- | --- | --- |
| 1 | differs in other angles | 0.00 |
| 2 | differs in other angles | 18.13 |

## C[C@@H]1CCC[C@@H]2CCCO[C@@H]21

| conformer | shape | energy above the lowest (kJ/mol) |
| --- | --- | --- |
| 1 | differs in other angles | 0.00 |
| 2 | differs in other angles | 6.49 |
| 3 | differs in other angles | 11.08 |

## C[C@@H]1CCC[C@@H]2CCNC[C@H]2C1

| conformer | shape | energy above the lowest (kJ/mol) |
| --- | --- | --- |
| 1 | C5 on C6 equatorial; C12 on C11 equatorial | 0.00 |
| 2 | C5 on C6 equatorial; C12 on C11 equatorial | 2.36 |
| 3 | C5 on C6 equatorial; C12 on C11 equatorial | 5.85 |
| 4 | C5 on C6 equatorial; C12 on C11 equatorial | 11.07 |
| 5 | differs in other angles | 25.60 |

## C[C@@H]1CCC[C@H]2CCNC[C@@H]2C1

| conformer | shape | energy above the lowest (kJ/mol) |
| --- | --- | --- |
| 1 | C5 on C6 equatorial; C12 on C11 equatorial | 0.00 |
| 2 | C5 on C6 equatorial; C12 on C11 equatorial | 13.49 |
| 3 | differs in other angles | 19.83 |
| 4 | differs in other angles | 21.12 |
| 5 | differs in other angles | 26.45 |

## C[C@@H]1CCC[C@@H]2CN(P(C)C)C[C@@H]21

| conformer | shape | energy above the lowest (kJ/mol) |
| --- | --- | --- |
| 1 | C7-N8-P9-C10 -157°; C1 on C2 equatorial; C7 on C6 equatorial; C12 on C13 axial | 0.00 |
| 2 | C7-N8-P9-C10 -112°; C1 on C2 equatorial; C7 on C6 equatorial; C12 on C13 axial | 0.30 |
| 3 | C7-N8-P9-C10 50°; C1 on C2 equatorial; C7 on C6 equatorial; C12 on C13 axial | 0.82 |
| 4 | C7-N8-P9-C10 44°; C1 on C2 equatorial; C7 on C6 equatorial; C12 on C13 axial | 1.22 |
| 5 | C7-N8-P9-C10 -163°; C1 on C2 equatorial; C7 on C6 equatorial; C12 on C13 axial | 10.70 |